A relaxed molecule: computed positions (Å); atoms in the order of the SMILES, hydrogens last

C/C(=C\C(C)(C)C)c1ccc(C)cc1

34
C/C(=C\C(C)(C)C)c1ccc(C)cc1
C 0.148 -2.058 -0.636
C 0.111 -0.651 -0.104
C 0.893 -0.176 0.881
C 1.945 -0.881 1.718
C 3.045 -1.498 0.848
C 1.317 -1.948 2.621
C 2.598 0.170 2.619
C -0.856 0.261 -0.769
C -1.139 0.134 -2.133
C -2.024 0.995 -2.766
C -2.673 2.010 -2.061
C -3.636 2.931 -2.754
C -2.407 2.125 -0.699
C -1.520 1.266 -0.062
H 0.634 -2.746 0.046
H 0.685 -2.102 -1.586
H -0.865 -2.417 -0.823
H 0.774 0.879 1.112
H 3.821 -1.930 1.483
H 2.668 -2.285 0.199
H 3.506 -0.736 0.219
H 2.086 -2.406 3.246
H 0.832 -2.739 2.051
H 0.568 -1.501 3.274
H 3.372 -0.284 3.239
H 3.057 0.959 2.024
H 1.860 0.628 3.279
H -0.652 -0.638 -2.713
H -2.213 0.878 -3.826
H -4.466 2.375 -3.189
H -3.147 3.475 -3.561
H -4.048 3.660 -2.057
H -2.913 2.890 -0.123
H -1.359 1.362 1.003

Double bond: C2=C3
Aromatic bonds: C8:C9, C8:C14, C9:C10, C10:C11, C11:C13, C13:C14

Angles: C1–C2–C3 125°, C1–C2–C8 116°, C3–C2–C8 119°, C2–C3–C4 130°, C3–C4–C5 112°, C3–C4–C6 111°, C3–C4–C7 108°, C5–C4–C6 110°, C5–C4–C7 108°, C6–C4–C7 108°, C2–C8–C9 121°, C2–C8–C14 122°, C9–C8–C14 118°, C8–C9–C10 121°, C9–C10–C11 121°, C10–C11–C12 121°, C10–C11–C13 118°, C12–C11–C13 122°, C11–C13–C14 121°, C8–C14–C13 121°

C2=C3 E: C8 and C4 on opposite sides